Computed heats of reaction (gas phase, 298.15 K, ±0.02 to 0.06 eV)

| reaction | type | reaction enthalpy (eV) | ΔG (eV) |
| --- | --- | --- | --- |
| CC(CNC1CCCC1)C1CCCCC1 + chlorine (ClCl) ⇌ CC(CNC1CCCC1)C1CCC(Cl)CC1 + hydrogen chloride (Cl) | chlorination of a saturated carbon | -1.421 | -1.391 |
| CC(CNC1CCCC1)C1CCCCC1 + methane (C) ⇌ methylcyclohexane (CC1CCCCC1) + CCCNC1CCCC1 | exchange of groups with methane | 0.072 | -0.052 |
| CC(CNC1CCCC1)C1CCCCC1 + methane (C) ⇌ isopropylcyclohexane (CC(C)C1CCCCC1) + CNC1CCCC1 | exchange of groups with methane | 0.166 | 0.050 |
| CC(CNC1CCCC1)C1CCCCC1 + chlorine (ClCl) ⇌ CC(CNC1CCCC1)C1(Cl)CCCCC1 + hydrogen chloride (Cl) | chlorination of a saturated carbon | -1.455 | -1.403 |
| CC(CNO)c1cc[nH]n1 + nitric acid (O[N+](=O)[O-]) ⇌ CC(CNO)c1n[nH]cc1[N+](=O)[O-] + water (O) | nitration of the aromatic ring with nitric acid | -1.291 | -1.202 |
| CC(CNO)c1cc[nH]n1 + chlorine (ClCl) ⇌ CC(CNO)c1n[nH]cc1Cl + hydrogen chloride (Cl) | chlorination of the aromatic ring | -1.155 | -1.139 |
| CC(CNO)c1cc[nH]n1 + chlorine (ClCl) ⇌ CC(c1cc[nH]n1)C(Cl)NO + hydrogen chloride (Cl) | chlorination of a saturated carbon | -1.410 | -1.395 |
| CC(CNO)c1cc[nH]n1 + chlorine (ClCl) ⇌ CC(CNO)c1cc(Cl)[nH]n1 + hydrogen chloride (Cl) | chlorination of the aromatic ring | -1.127 | -1.125 |
| CC(CNO)c1cc[nH]n1 + nitric acid (O[N+](=O)[O-]) ⇌ CC(CNO)c1cc([N+](=O)[O-])[nH]n1 + water (O) | nitration of the aromatic ring with nitric acid | -1.158 | -1.116 |
| CC(CNO)c1cc[nH]n1 + chlorine (ClCl) ⇌ ONCC(CCl)c1cc[nH]n1 + hydrogen chloride (Cl) | chlorination of a saturated carbon | -1.240 | -1.248 |
| CC(CO)C(=NO)C1CCCSC1 ⇌ CC(C=O)C(=NO)C1CCCSC1 + hydrogen ([H][H]) | loss of hydrogen from the alcohol | 0.798 | 0.415 |
| CC(CO)C(=NO)C1CCCSC1 + chlorine (ClCl) ⇌ CC(CO)C(=NO)C1CCC(Cl)SC1 + hydrogen chloride (Cl) | chlorination of a saturated carbon | -1.267 | -1.226 |
| CC(CO)C(=NO)C1CCCSC1 ⇌ C=C(C)C(=NO)C1CCCSC1 + water (O) | loss of water | 0.347 | -0.138 |
| CC(CO)C(=NO)C1CCCSC1 + methane (C) ⇌ CCC(=NO)C1CCCSC1 + ethanol (CCO) | exchange of groups with methane | 0.139 | 0.029 |
| CC(CO)C(=NO)C1CCCSC1 + chlorine (ClCl) ⇌ CC(C(=NO)C1CCCSC1)C(O)Cl + hydrogen chloride (Cl) | chlorination of a saturated carbon | -1.504 | -1.423 |
| CC(CO)C(=NO)C1CCCSC1 + methane (C) ⇌ CC(C)C(=NO)C1CCCSC1 + methanol (CO) | exchange of groups with methane | 0.272 | 0.187 |
| CC(CO)C(=NO)C1CCCSC1 + hydrogen peroxide (OO) ⇌ CC(CO)C(=NO)C1CCCS(=O)C1 + water (O) | oxidation of the sulfur atom with hydrogen peroxide | -2.358 | -2.265 |
| CC(CO)C(=NO)C1CCCSC1 + hydrogen ([H][H]) ⇌ CC(CO)C(NO)C1CCCSC1 | hydrogenation of the C=N bond | -0.403 | 0.023 |
| CC(CO)C(C)c1ccncn1 + chlorine (ClCl) ⇌ CC(CO)C(C)(Cl)c1ccncn1 + hydrogen chloride (Cl) | chlorination of a saturated carbon | -1.226 | -1.177 |
| CC(CO)C(C)c1ccncn1 ⇌ CC(C=O)C(C)c1ccncn1 + hydrogen ([H][H]) | loss of hydrogen from the alcohol | 0.806 | 0.378 |
| CC(CO)C(C)c1ccncn1 + nitric acid (O[N+](=O)[O-]) ⇌ CC(CO)C(C)c1ccnc([N+](=O)[O-])n1 + water (O) | nitration of the aromatic ring with nitric acid | -1.062 | -1.047 |
| CC(CO)C(C)c1ccncn1 + chlorine (ClCl) ⇌ CC(CO)C(CCl)c1ccncn1 + hydrogen chloride (Cl) | chlorination of a saturated carbon | -1.184 | -1.170 |
| CC(CO)C(C)c1ccncn1 + nitric acid (O[N+](=O)[O-]) ⇌ CC(CO)C(C)c1cc([N+](=O)[O-])ncn1 + water (O) | nitration of the aromatic ring with nitric acid | -1.133 | -1.080 |
| CC(CO)C(C)c1ccncn1 + chlorine (ClCl) ⇌ CC(CO)C(C)c1ccnc(Cl)n1 + hydrogen chloride (Cl) | chlorination of the aromatic ring | -1.236 | -1.254 |
| CC(CO)C(C)c1ccncn1 + methane (C) ⇌ CC(C)CO + CCc1ccncn1 | exchange of groups with methane | 0.255 | 0.082 |
| CC(CO)C(C)c1ccncn1 + chlorine (ClCl) ⇌ CC(CO)C(C)c1ncncc1Cl + hydrogen chloride (Cl) | chlorination of the aromatic ring | -1.125 | -1.110 |
| CC(CO)C1CNc2nnc(B(O)O)nc2C1 ⇌ CC(C=O)C1CNc2nnc(B(O)O)nc2C1 + hydrogen ([H][H]) | loss of hydrogen from the alcohol | 0.770 | 0.356 |
| CC(CO)C1CNc2nnc(B(O)O)nc2C1 + chlorine (ClCl) ⇌ OCC(CCl)C1CNc2nnc(B(O)O)nc2C1 + hydrogen chloride (Cl) | chlorination of a saturated carbon | -1.195 | -1.181 |
| CC(CO)C1CNc2nnc(B(O)O)nc2C1 ⇌ C=C(C)C1CNc2nnc(B(O)O)nc2C1 + water (O) | loss of water | 0.289 | -0.230 |
| CC(CO)C1CNc2nnc(B(O)O)nc2C1 + methane (C) ⇌ ethane (CC) + OCCC1CNc2nnc(B(O)O)nc2C1 | exchange of groups with methane | 0.193 | 0.105 |
| CC(CO)C1CNc2nnc(B(O)O)nc2C1 + methane (C) ⇌ CC1CNc2nnc(B(O)O)nc2C1 + 1-propanol (CCCO) | exchange of groups with methane | 0.153 | 0.013 |
| CC(CO)C1CNc2nnc(B(O)O)nc2C1 + chlorine (ClCl) ⇌ CC(CO)C1Cc2nc(B(O)O)nnc2NC1Cl + hydrogen chloride (Cl) | chlorination of a saturated carbon | -1.482 | -1.456 |
| CC(CO)N(Cc1nscc1N)c1ccc2nscc2c1C(=O)O ⇌ C=C(C)N(Cc1nscc1N)c1ccc2nscc2c1C(=O)O + water (O) | loss of water | 0.241 | -0.253 |
| CC(CO)N(Cc1nscc1N)c1ccc2nscc2c1C(=O)O + methane (C) ⇌ CCN(Cc1nscc1N)c1ccc2nscc2c1C(=O)O + ethanol (CCO) | exchange of groups with methane | 0.207 | 0.067 |
| CC(CO)N(Cc1nscc1N)c1ccc2nscc2c1C(=O)O + nitric acid (O[N+](=O)[O-]) ⇌ CC(CO)N(Cc1nscc1N)c1ccc2nsc([N+](=O)[O-])c2c1C(=O)O + water (O) | nitration of the aromatic ring with nitric acid | -0.718 | -0.602 |
| CC(CO)N(Cc1nscc1N)c1ccc2nscc2c1C(=O)O + methane (C) ⇌ ethane (CC) + Nc1csnc1CN(CCO)c1ccc2nscc2c1C(=O)O | exchange of groups with methane | 0.273 | 0.225 |
| CC(CO)N(Cc1nscc1N)c1ccc2nscc2c1C(=O)O + chlorine (ClCl) ⇌ CC(CO)N(Cc1nscc1N)c1c(Cl)cc2nscc2c1C(=O)O + hydrogen chloride (Cl) | chlorination of the aromatic ring | -0.963 | -0.929 |
| CC(CO)N(Cc1nscc1N)c1ccc2nscc2c1C(=O)O ⇌ CC(CO)N(Cc1nscc1N)c1ccc2nscc2c1 + carbon dioxide (O=C=O) | loss of carbon dioxide | -0.281 | -0.783 |
| CC(CO)N(Cc1nscc1N)c1ccc2nscc2c1C(=O)O + chlorine (ClCl) ⇌ CC(C(O)Cl)N(Cc1nscc1N)c1ccc2nscc2c1C(=O)O + hydrogen chloride (Cl) | chlorination of a saturated carbon | -1.206 | -1.197 |
| CC(CO)N(Cc1nscc1N)c1ccc2nscc2c1C(=O)O + chlorine (ClCl) ⇌ CC(CO)N(Cc1nscc1N)c1cc(Cl)c2nscc2c1C(=O)O + hydrogen chloride (Cl) | chlorination of the aromatic ring | -1.031 | -1.030 |
| CC(CO)Oc1nc(NO)cnc1Br + chlorine (ClCl) ⇌ CC(Cl)(CO)Oc1nc(NO)cnc1Br + hydrogen chloride (Cl) | chlorination of a saturated carbon | -1.253 | -1.183 |
| CC(CO)Oc1nc(NO)cnc1Br ⇌ CC(C=O)Oc1nc(NO)cnc1Br + hydrogen ([H][H]) | loss of hydrogen from the alcohol | 0.880 | 0.498 |
| CC(CO)Oc1nc(NO)cnc1Br + chlorine (ClCl) ⇌ OCC(CCl)Oc1nc(NO)cnc1Br + hydrogen chloride (Cl) | chlorination of a saturated carbon | -1.105 | -1.070 |
| CC(CO)Oc1nc(NO)cnc1Br + chlorine (ClCl) ⇌ CC(CO)Oc1nc(NO)c(Cl)nc1Br + hydrogen chloride (Cl) | chlorination of the aromatic ring | -1.177 | -1.146 |
| CC(CO)Oc1nc(NO)cnc1Br ⇌ C=C(C)Oc1nc(NO)cnc1Br + water (O) | loss of water | 0.465 | -0.040 |
| CC(CO)Oc1nc(NO)cnc1Br + methane (C) ⇌ CC(C)Oc1nc(NO)cnc1Br + methanol (CO) | exchange of groups with methane | 0.278 | 0.176 |
| CC(CO)Oc1nc(NO)cnc1Br + nitric acid (O[N+](=O)[O-]) ⇌ CC(CO)Oc1nc(NO)c([N+](=O)[O-])nc1Br + water (O) | nitration of the aromatic ring with nitric acid | -1.109 | -1.032 |
| CC(CO)Oc1nc(NO)cnc1Br + hydrogen chloride (Cl) ⇌ CC(CO)Oc1nc(NO)cnc1Cl + hydrogen bromide (Br) | exchange of bromine for chlorine | 0.048 | 0.047 |
| CC(CO)c1cnno1 ⇌ C=C(C)c1cnno1 + water (O) | loss of water | 0.225 | -0.245 |
| CC(CO)c1cnno1 + chlorine (ClCl) ⇌ CC(c1cnno1)C(O)Cl + hydrogen chloride (Cl) | chlorination of a saturated carbon | -1.450 | -1.400 |
| CC(CO)c1cnno1 + chlorine (ClCl) ⇌ CC(Cl)(CO)c1cnno1 + hydrogen chloride (Cl) | chlorination of a saturated carbon | -1.296 | -1.235 |
| CC(CO)c1cnno1 ⇌ CC(C=O)c1cnno1 + hydrogen ([H][H]) | loss of hydrogen from the alcohol | 0.844 | 0.470 |
| CC(CO)c1cnno1 + methane (C) ⇌ CC(C)c1cnno1 + methanol (CO) | exchange of groups with methane | 0.243 | 0.159 |
| CC(CO)c1cnno1 + nitric acid (O[N+](=O)[O-]) ⇌ CC(CO)c1onnc1[N+](=O)[O-] + water (O) | nitration of the aromatic ring with nitric acid | -0.996 | -0.905 |
| CC(CO)c1cnno1 + chlorine (ClCl) ⇌ CC(CO)c1onnc1Cl + hydrogen chloride (Cl) | chlorination of the aromatic ring | -1.063 | -1.021 |